Electron affinities of radicals (calculated, gas phase, 298.15 K, machine-learned potential, ±1.9 kJ/mol)

radical: anion, electron affinity (kJ/mol)
[C]#CCOCC(C)=O: [C-]#CCOCC(C)=O, 336
C#CCO[CH]C(C)=O: C#CCO[CH-]C(C)=O, 158
C#CCOCC([CH2])=O: C#CCOCC([CH2-])=O, 201
[O]C(=O)c1cccc(CO)n1: O=C([O-])c1cccc(CO)n1, 366
[O]Cc1cccc(C(=O)O)n1: O=C(O)c1cccc(C[O-])n1, 262
O=C[CH]C(=O)C=O: O=C[CH-]C(=O)C=O, 325
Fc1cccc([N]Cc2ccccc2)c1: Fc1cccc([N-]Cc2ccccc2)c1, 208